Enthalpies of homolysis, calculated (isolated molecules, 298.15 K, machine-learned potential, ±1.9 kJ/mol):

O=C(CF)CCO

bond	radicals formed	enthalpy of homolysis (kJ/mol)
O-H	[O]CCC(=O)CF + [H]	450.3
C-F	[CH2]C(=O)CCO + [F]	435.3
C-O	[CH2]CC(=O)CF + [OH]	400.7
C-H	O=C(CF)C[CH]O + [H]	398.6
C-H	O=C([CH]CO)CF + [H]	389.7
C-H	O=C([CH]F)CCO + [H]	380.0
C-C	O=[C]CF + [CH2]CO	366.8
C-C	O=[C]CCO + [CH2]F	352.0
C-C	[CH2]C(=O)CF + [CH2]O	343.8

C=C(C)C1CC(=O)N1

bond	radicals formed	enthalpy of homolysis (kJ/mol)
C-H	[CH]=C(C)C1CC(=O)N1 + [H]	470.8
N-H	C=C(C)C1CC(=O)[N]1 + [H]	456.8
C-H	C=C(C)C1[CH]C(=O)N1 + [H]	424.2
C-C	C=[C]C1CC(=O)N1 + [CH3]	423.0
C-C	C=[C]C + O=C1C[CH]N1	411.6
C-H	[CH2]C(=C)C1CC(=O)N1 + [H]	372.2
C-H	C=C(C)[C]1CC(=O)N1 + [H]	354.1

C=CCOCC=CC

bond	radicals formed	enthalpy of homolysis (kJ/mol)
C-H	[CH]=CCOCC=CC + [H]	464.8
C-H	C=CCOC[C]=CC + [H]	460.4
C-H	C=[C]COCC=CC + [H]	454.7
C-H	C=CCOCC=[C]C + [H]	452.5
C-C	[CH]=CCOCC=C + [CH3]	426.2
C-C	[CH2]OCC=C + [CH]=CC	408.2
C-C	[CH]=C + [CH2]OCC=CC	404.4
C-H	[CH2]C=CCOCC=C + [H]	366.5
C-H	C=CCO[CH]C=CC + [H]	339.5
C-H	C=C[CH]OCC=CC + [H]	335.8
C-O	C=CC[O] + [CH2]C=CC	296.2
C-O	[CH2]C=C + CC=CC[O]	295.4

NCC1CCC(F)CC1

bond	radicals formed	enthalpy of homolysis (kJ/mol)
C-F	NCC1CC[CH]CC1 + [F]	483.8
C-H	NCC1C[CH]C(F)CC1 + [H]	419.1
C-H	NCC1[CH]CC(F)CC1 + [H]	415.6
N-H	[NH]CC1CCC(F)CC1 + [H]	414.6
C-H	NCC1CC[C](F)CC1 + [H]	411.2
C-H	NC[C]1CCC(F)CC1 + [H]	409.5
C-H	N[CH]C1CCC(F)CC1 + [H]	386.9
C-N	[NH2] + [CH2]C1CCC(F)CC1	358.3
C-C	[CH2]N + FC1CC[CH]CC1	341.9

CC(=S)OCCF

bond	radicals formed	enthalpy of homolysis (kJ/mol)
C-F	[CH2]COC(C)=S + [F]	469.5
C-H	CC(=S)OC[CH]F + [H]	416.3
C-H	CC(=S)O[CH]CF + [H]	410.0
C-O	C[C]=S + [O]CCF	400.6
C-H	[CH2]C(=S)OCCF + [H]	383.1
C-C	[CH3] + FCCO[C]=S	380.4
C-C	[CH2]OC(C)=S + [CH2]F	379.0
C-O	CC([O])=S + [CH2]CF	268.1

C=CNC(C=C)N(C)C

bond	radicals formed	enthalpy of homolysis (kJ/mol)
C-H	[CH]=CNC(C=C)N(C)C + [H]	472.2
C-H	[CH]=CC(NC=C)N(C)C + [H]	465.9
C-H	C=[C]C(NC=C)N(C)C + [H]	456.0
C-H	C=[C]NC(C=C)N(C)C + [H]	444.9
C-N	[CH]=C + C=CC([NH])N(C)C	419.9
C-H	[CH2]N(C)C(C=C)NC=C + [H]	385.2
C-C	C=CN[CH]N(C)C + [CH]=C	380.5
N-H	C=C[N]C(C=C)N(C)C + [H]	357.6
C-N	C=CNC(C=C)[N]C + [CH3]	332.2
C-H	C=CN[C](C=C)N(C)C + [H]	315.8
C-N	C=C[CH]NC=C + C[N]C	247.9
C-N	C=C[NH] + C=C[CH]N(C)C	221.6